Bond dissociation enthalpies (calculated, isolated molecules, 298.15 K, ±2 kJ/mol)

**CNc1cc([Si](C)(C)C)cnn1**

bond: radicals formed, bond dissociation enthalpy (kJ/mol)
- C-N: [CH3] (methyl radical) + C[Si](C)(C)c1cnnc([NH])c1, 323.1
- C-H: [CH2]Nc1cc([Si](C)(C)C)cnn1 + [H] (hydrogen atom), 382.5
- C-Si: CNc1cc([Si](C)C)cnn1 + [CH3] (methyl radical), 383.6
- N-H: C[N]c1cc([Si](C)(C)C)cnn1 + [H] (hydrogen atom), 389.4
- C-H: [CH2][Si](C)(C)c1cnnc(NC)c1 + [H] (hydrogen atom), 424.1
- C-N: C[NH] + C[Si](C)(C)c1c[c]nnc1, 427.2
- C-Si: CNc1c[c]cnn1 + C[Si](C)C, 428.5
- C-H: CNc1cc([Si](C)(C)C)[c]nn1 + [H] (hydrogen atom), 451.5
- C-H: CNc1[c]c([Si](C)(C)C)cnn1 + [H] (hydrogen atom), 452.8

**C=CC(OC(C)=O)C1CCC1**

- C-O: C=C[CH]C1CCC1 + CC([O])=O, 315.7
- C-C: C=C[CH]OC(C)=O + [CH]1CCC1, 317.2
- C-H: C=C[C](OC(C)=O)C1CCC1 + [H] (hydrogen atom), 356.2
- C-C: C=CC(O[C]=O)C1CCC1 + [CH3] (methyl radical), 391.7
- C-C: [CH]=C (vinyl radical) + CC(=O)O[CH]C1CCC1, 411.1
- C-H: [CH2]C(=O)OC(C=C)C1CCC1 + [H] (hydrogen atom), 414.0
- C-H: C=CC(OC(C)=O)[C]1CCC1 + [H] (hydrogen atom), 416.3
- C-O: C=CC([O])C1CCC1 + C[C]=O (acetyl radical), 418.5
- C-H: C=CC(OC(C)=O)C1C[CH]C1 + [H] (hydrogen atom), 419.9
- C-H: C=CC(OC(C)=O)C1[CH]CC1 + [H] (hydrogen atom), 423.0
- C-H: C=[C]C(OC(C)=O)C1CCC1 + [H] (hydrogen atom), 458.4
- C-H: [CH]=CC(OC(C)=O)C1CCC1 + [H] (hydrogen atom), 466.7

**Cc1nc(N(C)C)[nH]c1C(Br)Br**

- C-Br: Cc1nc(N(C)C)[nH]c1[CH]Br + [Br] (bromine atom), 217.0
- C-N: C[N]c1nc(C)c(C(Br)Br)[nH]1 + [CH3] (methyl radical), 278.6
- N-H: CC1=C(C(Br)Br)[N]C(N(C)C)=N1 + [H] (hydrogen atom), 316.1
- C-H: Cc1nc(N(C)C)[nH]c1[C](Br)Br + [H] (hydrogen atom), 362.1
- C-H: [CH2]c1nc(N(C)C)[nH]c1C(Br)Br + [H] (hydrogen atom), 372.0
- C-H: [CH2]N(C)c1nc(C)c(C(Br)Br)[nH]1 + [H] (hydrogen atom), 382.3
- C-N: Cc1n[c][nH]c1C(Br)Br + C[N]C, 436.6
- C-C: Cc1[c][nH]c(N(C)C)n1 + Br[CH]Br, 454.1
- C-C: [CH3] (methyl radical) + CN(C)c1n[c]c(C(Br)Br)[nH]1, 462.4

**NCc1cccc(NCC(F)(F)F)c1**

- C-N: [NH2] (amino radical) + [CH2]c1cccc(NCC(F)(F)F)c1, 308.2
- C-N: [NH]c1cccc(CN)c1 + [CH2]C(F)(F)F, 308.7
- C-H: N[CH]c1cccc(NCC(F)(F)F)c1 + [H] (hydrogen atom), 337.9
- N-H: NCc1cccc([N]CC(F)(F)F)c1 + [H] (hydrogen atom), 366.1
- C-H: NCc1cccc(N[CH]C(F)(F)F)c1 + [H] (hydrogen atom), 376.1
- C-C: [CH2]Nc1cccc(CN)c1 + F[C](F)F, 376.7
- C-C: [CH2]N + FC(F)(F)CNc1c[c]ccc1, 400.1
- N-H: [NH]Cc1cccc(NCC(F)(F)F)c1 + [H] (hydrogen atom), 418.8
- C-N: NCc1c[c]ccc1 + [NH]CC(F)(F)F, 422.9
- C-H: NCc1cc[c]c(NCC(F)(F)F)c1 + [H] (hydrogen atom), 470.4
- C-H: NCc1c[c]cc(NCC(F)(F)F)c1 + [H] (hydrogen atom), 470.7
- C-H: NCc1[c]c(NCC(F)(F)F)ccc1 + [H] (hydrogen atom), 471.1
- C-H: NCc1[c]ccc(NCC(F)(F)F)c1 + [H] (hydrogen atom), 475.6
- C-F: NCc1cccc(NC[C](F)F)c1 + [F] (fluorine atom), 531.0